**Bond lengths and angles (calculated, gas phase, atoms numbered as in the SMILES, hydrogens last)**

CNc1cccc2c1[C@@H](S(=O)(=O)Nc1nccnc1OC)CC2

| bond | length (Å) |
| --- | --- |
| C1-N2 | 1.447 |
| N2-C3 | 1.383 |
| C3:C4 | 1.402 |
| C4:C5 | 1.392 |
| C5:C6 | 1.390 |
| C6:C7 | 1.389 |
| C7:C8 | 1.390 |
| C8-C9 | 1.506 |
| C9-S10 | 1.785 |
| S10=O11 | 1.428 |
| S10=O12 | 1.430 |
| S10-N13 | 1.665 |
| N13-C14 | 1.389 |
| C14:N15 | 1.310 |
| N15:C16 | 1.350 |
| C16:C17 | 1.372 |
| C17:N18 | 1.352 |
| N18:C19 | 1.304 |
| C19-O20 | 1.343 |
| O20-C21 | 1.430 |
| C9-C22 | 1.539 |
| C22-C23 | 1.538 |
| C8:C3 | 1.404 |
| C19:C14 | 1.421 |
| C23-C7 | 1.506 |

| angle | value (degrees) |
| --- | --- |
| C1-N2-C3 | 119.2 |
| N2-C3-C4 | 122.7 |
| N2-C3-C8 | 120.3 |
| C4-C3-C8 | 116.9 |
| C3-C4-C5 | 120.9 |
| C4-C5-C6 | 121.7 |
| C5-C6-C7 | 117.9 |
| C6-C7-C8 | 120.9 |
| C6-C7-C23 | 128.5 |
| C8-C7-C23 | 110.7 |
| C7-C8-C9 | 110.4 |
| C7-C8-C3 | 121.8 |
| C9-C8-C3 | 127.7 |
| C8-C9-S10 | 110.3 |

NS(=O)(=O)[C@@H]1SCC[C@@H]1CO

| bond | length (Å) |
| --- | --- |
| N1-S2 | 1.626 |
| S2=O3 | 1.425 |
| S2=O4 | 1.435 |
| S2-C5 | 1.803 |
| C5-S6 | 1.808 |
| S6-C7 | 1.827 |
| C7-C8 | 1.524 |
| C8-C9 | 1.525 |
| C9-C10 | 1.525 |
| C10-O11 | 1.412 |
| C9-C5 | 1.538 |

| angle | value (degrees) |
| --- | --- |
| N1-S2-O3 | 107.0 |
| N1-S2-O4 | 105.8 |
| N1-S2-C5 | 106.7 |
| O3-S2-O4 | 121.1 |
| O3-S2-C5 | 108.9 |
| O4-S2-C5 | 106.5 |
| S2-C5-S6 | 111.0 |
| S2-C5-C9 | 113.5 |
| S6-C5-C9 | 106.3 |
| C5-S6-C7 | 94.7 |
| S6-C7-C8 | 106.6 |
| C7-C8-C9 | 107.2 |
| C8-C9-C10 | 113.1 |
| C8-C9-C5 | 106.3 |

NS(=O)(=O)[C@@H]1SCC[C@H]1CO

| bond | length (Å) |
| --- | --- |
| N1-S2 | 1.637 |
| S2=O3 | 1.437 |
| S2=O4 | 1.427 |
| S2-C5 | 1.784 |
| C5-S6 | 1.810 |
| S6-C7 | 1.812 |
| C7-C8 | 1.518 |
| C8-C9 | 1.529 |
| C9-C10 | 1.522 |
| C10-O11 | 1.409 |
| C9-C5 | 1.550 |

| angle | value (degrees) |
| --- | --- |
| N1-S2-O3 | 106.2 |
| N1-S2-O4 | 110.3 |
| N1-S2-C5 | 102.8 |
| O3-S2-O4 | 120.7 |
| O3-S2-C5 | 106.7 |
| O4-S2-C5 | 108.7 |
| S2-C5-S6 | 111.1 |
| S2-C5-C9 | 109.6 |
| S6-C5-C9 | 109.3 |
| C5-S6-C7 | 92.2 |
| S6-C7-C8 | 104.1 |
| C7-C8-C9 | 106.8 |
| C8-C9-C10 | 112.3 |
| C8-C9-C5 | 107.2 |